# Bonds broken and formed, computed (isolated molecules, 298.15 K, bond dissociation enthalpies in kJ/mol, from a machine-learned potential, ±3 kJ/mol)

C=CC(OCC=CCOC)C(=O)OC + methane (C) -> C=CC(C)C(=O)OC + COCC=CCO; broken C-O in C=CC(OCC=CCOC)C(=O)OC 270.2, C-H in methane (C) 438.0; formed C-C in C=CC(C)C(=O)OC 294.3, O-H in COCC=CCO 438.7; ΔH 708.2 - 733.0 = -24.8 kJ/mol